Calculated positions (Å) and forces (kcal/mol/Å, ±0.2), a distorted molecule. Atoms in the order of the SMILES, hydrogens last

## CC(=O)OC[C@@H](CO)OC(C)=O

Energy above the relaxed shape: 89.8 kcal/mol

24
positions, forces
C 1.615 0.756 2.996 73.5 61.0 -1.7
C 1.111 0.051 1.766 -254.8 -72.2 263.5
O -0.048 -0.588 1.968 103.8 48.9 -32.9
O 1.680 0.140 0.757 129.9 18.6 -218.7
C 1.246 -0.584 -0.431 83.8 31.3 -61.6
C 0.517 0.386 -1.371 -61.6 16.4 44.6
C 0.190 -0.076 -2.761 25.9 -101.4 57.0
O 0.261 -1.556 -2.729 -22.8 20.9 -10.0
O -0.813 0.721 -0.632 130.2 120.3 -34.9
C -1.703 -0.067 -0.432 -29.2 -246.5 -40.1
C -2.718 0.306 0.442 -44.2 98.1 59.6
O -1.649 -1.311 -0.869 -14.0 91.9 20.5
H 1.760 1.934 2.726 -6.4 -62.0 11.9
H 2.756 0.397 3.209 -64.9 17.7 -3.8
H 0.931 0.744 3.885 18.7 -13.1 -26.2
H 2.261 -0.916 -0.976 -51.8 18.3 29.6
H 0.717 -1.433 -0.181 -30.5 -33.0 13.2
H 0.925 1.402 -1.373 5.9 -9.9 3.0
H -0.737 0.201 -3.148 -27.7 24.7 -12.7
H 1.037 0.121 -3.304 35.9 25.1 -44.5
H -0.602 -1.819 -2.333 16.9 4.7 2.1
H -3.622 -0.217 0.446 -22.6 -22.3 -8.0
H -2.904 1.404 0.356 -9.2 -13.4 -17.3
H -2.381 0.439 1.463 15.1 -24.2 7.6